Conformers, calculated (isolated molecules, atoms numbered as in the SMILES, hydrogens last, from a machine-learned potential, ±0.4 kJ/mol)

Nc1cc2cccc(O)c2[nH]1:

conformer: shape, relative energy (kJ/mol)
1: H12-N1-C2-C3 4°; C7-C8-O9-H18 0°, 0.0
2: H12-N1-C2-C3 2°; C7-C8-O9-H18 -151°, 11.1

O=S(=O)(Nc1ccc2csnc2c1)c1nc(NO)c[nH]1:

1: O1-S2-N4-C5 56°; S2-N4-C5-C6 -72°; O1-S2-C14-N15 -174°; N15-C16-N17-O18 -161°; C16-N17-O18-H27 -125°, 0.0
2: O1-S2-N4-C5 170°; S2-N4-C5-C6 72°; O1-S2-C14-N15 -56°; N15-C16-N17-O18 -160°; C16-N17-O18-H27 -126°, 0.6
3: O1-S2-N4-C5 -167°; S2-N4-C5-C6 115°; O1-S2-C14-N15 54°; N15-C16-N17-O18 -159°; C16-N17-O18-H27 -127°, 1.6
4: O1-S2-N4-C5 -168°; S2-N4-C5-C6 120°; O1-S2-C14-N15 57°; N15-C16-N17-O18 -71°; C16-N17-O18-H27 112°, 10.8

COc1ccc(P(C)(C)=O)cc1:

1: C1-O2-C3-C4 0°; C5-C6-P7-C8 -125°, 0.0
2: C1-O2-C3-C4 179°; C5-C6-P7-C8 -123°, 1.5

COC(=O)[C@H]1CC[C@H](C(=O)O[C@@H]2CCCCC[C@@H]3NC[C@@H]23)C1:

1: C1-O2-C3-O4 0°; O2-C3-C5-C6 108°; C7-C8-C9-O10 -99°; C8-C9-O11-C12 -176°; C9-O11-C12-C13 -84°, 0.0
2: C1-O2-C3-O4 1°; O2-C3-C5-C6 102°; C7-C8-C9-O10 -13°; C8-C9-O11-C12 177°; C9-O11-C12-C13 -157°, 0.7
3: C1-O2-C3-O4 0°; O2-C3-C5-C6 79°; C7-C8-C9-O10 123°; C8-C9-O11-C12 -180°; C9-O11-C12-C13 -137°, 1.8
4: C1-O2-C3-O4 -1°; O2-C3-C5-C6 158°; C7-C8-C9-O10 -10°; C8-C9-O11-C12 179°; C9-O11-C12-C13 -80°, 1.9
5: C1-O2-C3-O4 -1°; O2-C3-C5-C6 152°; C7-C8-C9-O10 -31°; C8-C9-O11-C12 177°; C9-O11-C12-C13 -81°, 3.4

COC(=O)[C@H]1CC[C@@H](C(=O)O[C@H]2CCCCC[C@H]3NC[C@@H]32)C1:

1: C1-O2-C3-O4 0°; O2-C3-C5-C6 -177°; C7-C8-C9-O10 -105°; C8-C9-O11-C12 -176°; C9-O11-C12-C13 117°, 0.0
2: C1-O2-C3-O4 2°; O2-C3-C5-C6 84°; C7-C8-C9-O10 5°; C8-C9-O11-C12 -177°; C9-O11-C12-C13 84°, 4.8
3: C1-O2-C3-O4 1°; O2-C3-C5-C6 -48°; C7-C8-C9-O10 97°; C8-C9-O11-C12 176°; C9-O11-C12-C13 87°, 6.3
4: C1-O2-C3-O4 1°; O2-C3-C5-C6 83°; C7-C8-C9-O10 -4°; C8-C9-O11-C12 -178°; C9-O11-C12-C13 120°, 7.2
5: C1-O2-C3-O4 1°; O2-C3-C5-C6 -51°; C7-C8-C9-O10 89°; C8-C9-O11-C12 175°; C9-O11-C12-C13 85°, 7.5

O=C(/C=C/OC(F)(F)F)OCCCl:

1: O1-C2-C3-C4 0°; C3-C4-O5-C6 -179°; C4-O5-C6-F7 -180°; O1-C2-O10-C11 1°; C2-O10-C11-C12 -81°, 0.0
2: O1-C2-C3-C4 0°; C3-C4-O5-C6 179°; C4-O5-C6-F7 60°; O1-C2-O10-C11 0°; C2-O10-C11-C12 -79°, 0.1
3: O1-C2-C3-C4 176°; C3-C4-O5-C6 -179°; C4-O5-C6-F7 60°; O1-C2-O10-C11 -2°; C2-O10-C11-C12 -78°, 1.4
4: O1-C2-C3-C4 0°; C3-C4-O5-C6 -180°; C4-O5-C6-F7 60°; O1-C2-O10-C11 1°; C2-O10-C11-C12 178°, 1.6
5: O1-C2-C3-C4 1°; C3-C4-O5-C6 -180°; C4-O5-C6-F7 -180°; O1-C2-O10-C11 0°; C2-O10-C11-C12 180°, 1.8